Bond lengths and angles of CCO[C@H]1CCCC[C@@H](CCc2nncc3cc(NC)ccc23)N1, calculated (isolated molecules, atoms numbered as in the SMILES, hydrogens last):

bond: length (Å)
- C1-C2: 1.508
- C2-O3: 1.422
- O3-C4: 1.404
- C4-C5: 1.517
- C5-C6: 1.525
- C6-C7: 1.528
- C7-C8: 1.531
- C8-C9: 1.534
- C9-C10: 1.528
- C10-C11: 1.533
- C11-C12: 1.501
- C12:N13: 1.317
- N13:N14: 1.363
- N14:C15: 1.306
- C15:C16: 1.420
- C16:C17: 1.408
- C17:C18: 1.383
- C18-N19: 1.376
- N19-C20: 1.445
- C18:C21: 1.423
- C21:C22: 1.367
- C22:C23: 1.416
- C9-N24: 1.458
- N24-C4: 1.463
- C23:C12: 1.424
- C23:C16: 1.403
- C1-H25: 1.088
- C1-H26: 1.089
- C1-H27: 1.089
- C2-H28: 1.093
- C2-H29: 1.096
- C4-H30: 1.105
- C5-H31: 1.091
- C5-H32: 1.091
- C6-H33: 1.092
- C6-H34: 1.095
- C7-H35: 1.092
- C7-H36: 1.092
- C8-H37: 1.092
- C8-H38: 1.093
- C9-H39: 1.103
- C10-H40: 1.092
- C10-H41: 1.094
- C11-H42: 1.091
- C11-H43: 1.088
- C15-H44: 1.084
- C17-H45: 1.081
- N19-H46: 1.004
- C20-H47: 1.089
- C20-H48: 1.094
- C20-H49: 1.086
- C21-H50: 1.083
- C22-H51: 1.080
- N24-H52: 1.014

angle: value (degrees)
- C1-C2-O3: 107.9
- C2-O3-C4: 113.6
- O3-C4-C5: 107.0
- O3-C4-N24: 109.8
- C5-C4-N24: 110.2
- C4-C5-C6: 114.3
- C5-C6-C7: 115.9
- C6-C7-C8: 112.7
- C7-C8-C9: 114.8
- C8-C9-C10: 109.6
- C8-C9-N24: 111.5
- C10-C9-N24: 109.0
- C9-C10-C11: 114.4
- C10-C11-C12: 112.6